Acidities of NC(C(=O)OCBr)c1ccccc1, computed (gas phase, 298.15 K, ±0.02 eV)

ion formed	atom	deprotonation enthalpy (eV)
N[C-](C(=O)OCBr)c1ccccc1	C	14.915
[NH-]C(C(=O)OCBr)c1ccccc1	N	16.205